## Conformers, computed (gas phase, atoms numbered as in the SMILES, hydrogens last, ±0.004 eV)

### C1C[C@H]2C[C@H]3CCOCC[C@@H]3S[C@@H]2CN1

conformer: shape | relative energy (eV)
1: C4 on C3 equatorial; S12 on C13 equatorial; C2 on C3 equatorial; C6 on C5 equatorial; C10 on C11 equatorial; C14 on C13 equatorial | 0.000
2: differs in other angles | 0.283
3: differs in other angles | 0.318

### CO[C@H]1C[C@H]([C@H](F)CO)CC[C@H]1C(=O)N(C)[C@@H]1C[C@H](F)CS1

1: C1-O2-C3-C4 153°; C4-C5-C6-F7 -63°; C5-C6-C8-O9 -176°; C6-C8-O9-H33 -57°; C11-C12-C13-O14 16°; O2 on C3 axial; C6 on C5 equatorial; C13 on C12 equatorial | 0.000
2: C1-O2-C3-C4 74°; C4-C5-C6-F7 179°; C5-C6-C8-O9 175°; C6-C8-O9-H33 -53°; C11-C12-C13-O14 11°; O2 on C3 axial; C6 on C5 equatorial; C13 on C12 equatorial | 0.039
3: C1-O2-C3-C4 108°; C4-C5-C6-F7 -61°; C5-C6-C8-O9 -56°; C6-C8-O9-H33 -73°; C11-C12-C13-O14 118°; O2 on C3 axial; C6 on C5 equatorial; C13 on C12 equatorial | 0.102
4: C1-O2-C3-C4 105°; C4-C5-C6-F7 52°; C5-C6-C8-O9 61°; C6-C8-O9-H33 57°; C11-C12-C13-O14 116°; O2 on C3 axial; C6 on C5 equatorial; C13 on C12 equatorial | 0.103
5: C1-O2-C3-C4 75°; C4-C5-C6-F7 -64°; C5-C6-C8-O9 -163°; C6-C8-O9-H33 -166°; C11-C12-C13-O14 39°; O2 on C3 equatorial; C6 on C5 axial; C13 on C12 axial | 0.127

### CO[C@H]1C[C@H]([C@H](F)CO)CC[C@@H]1C(=O)N(C)[C@H]1C[C@H](F)CS1

1: C1-O2-C3-C4 66°; C4-C5-C6-F7 -59°; C5-C6-C8-O9 -174°; C6-C8-O9-H33 -58°; C11-C12-C13-O14 -22°; O2 on C3 axial; C6 on C5 equatorial; C13 on C12 axial | 0.000
2: C1-O2-C3-C4 65°; C4-C5-C6-F7 -59°; C5-C6-C8-O9 -174°; C6-C8-O9-H33 -58°; C11-C12-C13-O14 -13°; O2 on C3 axial; C6 on C5 equatorial; C13 on C12 axial | 0.064
3: C1-O2-C3-C4 64°; C4-C5-C6-F7 -61°; C5-C6-C8-O9 -60°; C6-C8-O9-H33 -77°; C11-C12-C13-O14 -14°; O2 on C3 axial; C6 on C5 equatorial; C13 on C12 axial | 0.128
4: C1-O2-C3-C4 159°; C4-C5-C6-F7 -168°; C5-C6-C8-O9 -168°; C6-C8-O9-H33 -166°; C11-C12-C13-O14 -28°; O2 on C3 axial; C6 on C5 equatorial; C13 on C12 axial | 0.154
5: C1-O2-C3-C4 160°; C4-C5-C6-F7 173°; C5-C6-C8-O9 -91°; C6-C8-O9-H33 70°; C11-C12-C13-O14 -30°; O2 on C3 axial; C6 on C5 equatorial; C13 on C12 axial | 0.163

### Nc1ccc(CC(=O)CCCO)cc1

1: H15-N1-C2-C3 157°; C4-C5-C6-C7 -106°; C5-C6-C7-O8 -113°; C6-C7-C9-C10 -99°; C7-C9-C10-C11 -49°; hydrogen bond O12-H···O8 2.10 Å | 0.000
2: H15-N1-C2-C3 -157°; C4-C5-C6-C7 -115°; C5-C6-C7-O8 -101°; C6-C7-C9-C10 -160°; C7-C9-C10-C11 -72°; hydrogen bond O12-H···O8 1.85 Å | 0.040
3: H15-N1-C2-C3 -157°; C4-C5-C6-C7 -114°; C5-C6-C7-O8 -100°; C6-C7-C9-C10 -171°; C7-C9-C10-C11 62°; hydrogen bond O12-H···O8 1.91 Å | 0.050
4: H15-N1-C2-C3 -26°; C4-C5-C6-C7 -63°; C5-C6-C7-O8 117°; C6-C7-C9-C10 109°; C7-C9-C10-C11 71°; hydrogen bond O12-H···O8 1.92 Å | 0.053
5: H15-N1-C2-C3 28°; C4-C5-C6-C7 -82°; C5-C6-C7-O8 5°; C6-C7-C9-C10 -154°; C7-C9-C10-C11 76° | 0.074

### OB(O)C(=S)CC1CC1

1: H10-O1-B2-O3 0°; O1-B2-O3-H11 -179°; O1-B2-C4-S5 177°; B2-C4-C6-C7 -72°; C4-C6-C7-C8 -80° | 0.000
2: H10-O1-B2-O3 0°; O1-B2-O3-H11 178°; O1-B2-C4-S5 -172°; B2-C4-C6-C7 87°; C4-C6-C7-C8 -83° | 0.006
3: H10-O1-B2-O3 3°; O1-B2-O3-H11 -1°; O1-B2-C4-S5 119°; B2-C4-C6-C7 -61°; C4-C6-C7-C8 83° | 0.321
4: H10-O1-B2-O3 2°; O1-B2-O3-H11 -2°; O1-B2-C4-S5 143°; B2-C4-C6-C7 -63°; C4-C6-C7-C8 -79° | 0.346

### N#CC(O)(O)CB(O)O

1: C2-C3-O4-H10 65°; C2-C3-O5-H11 168°; C2-C3-C6-B7 178°; C3-C6-B7-O8 45°; C6-B7-O8-H14 -179°; hydrogen bond O5-H···O8 1.95 Å | 0.000
2: C2-C3-O4-H10 -37°; C2-C3-O5-H11 60°; C2-C3-C6-B7 66°; C3-C6-B7-O8 -153°; C6-B7-O8-H14 -177°; hydrogen bond O9-H···O5 2.00 Å | 0.093
3: C2-C3-O4-H10 69°; C2-C3-O5-H11 67°; C2-C3-C6-B7 -62°; C3-C6-B7-O8 -23°; C6-B7-O8-H14 178°; hydrogen bond O5-H···O8 2.00 Å | 0.172
4: C2-C3-O4-H10 -62°; C2-C3-O5-H11 -174°; C2-C3-C6-B7 61°; C3-C6-B7-O8 137°; C6-B7-O8-H14 -2° | 0.246
5: C2-C3-O4-H10 -60°; C2-C3-O5-H11 72°; C2-C3-C6-B7 -62°; C3-C6-B7-O8 -28°; C6-B7-O8-H14 178°; hydrogen bond O5-H···O8 1.98 Å | 0.332